Reaction enthalpies from bond strengths, calculated (gas phase, 298.15 K, bond dissociation enthalpies in kJ/mol, machine-learned potential, ±2 kJ/mol):

O=CNC(=S)NCCO + S -> OCS + CNC(=S)NC=O; broken C-C in O=CNC(=S)NCCO 333, S-H in S 380; formed C-S in OCS 305, C-H in CNC(=S)NC=O 389; ΔH 713 - 694 = 19 kJ/mol